Reaction enthalpies from bond strengths (calculated, isolated molecules, 298.15 K, bond dissociation enthalpies in kJ/mol, machine-learned potential, ±3 kJ/mol)

CN(C)CC(=O)OC(=O)CS(C)(=O)=O + Br → CS(=O)(=O)CBr + CN(C)CC(=O)OC=O
Broken: C-C in CN(C)CC(=O)OC(=O)CS(C)(=O)=O 387.0, Br-H in Br 364.7
Formed: C-Br in CS(=O)(=O)CBr 288.4, C-H in CN(C)CC(=O)OC=O 408.3
ΔH = 751.7 - 696.7 = 55.0 kJ/mol